Enthalpies of homolysis (computed, gas phase, 298.15 K, ±0.5 kcal/mol):

NCc1cc[nH]c(=O)c1:

bond: radicals formed | enthalpy of homolysis (kcal/mol)
- C-N: amino radical, [NH2] + [CH2]c1cc[nH]c(=O)c1 | 74.0
- C-C: [CH2]N + O=c1c[c]cc[nH]1 | 95.0
- N-H: [NH]Cc1cc[nH]c(=O)c1 + hydrogen atom, [H] | 100.7
- C-H: N[CH]c1cc[nH]c(=O)c1 + hydrogen atom, [H] | 78.3
- C-H: NCc1[c]c[nH]c(=O)c1 + hydrogen atom, [H] | 116.6
- C-H: NCc1c[c][nH]c(=O)c1 + hydrogen atom, [H] | 113.0
- N-H: NCC1=CC(=O)[N]C=C1 + hydrogen atom, [H] | 96.5
- C-H: NCc1[c]c(=O)[nH]cc1 + hydrogen atom, [H] | 115.7

Nc1cc[nH]c(=O)c1:

- C-N: amino radical, [NH2] + O=c1c[c]cc[nH]1 | 106.0
- N-H: [NH]c1cc[nH]c(=O)c1 + hydrogen atom, [H] | 95.6
- C-H: Nc1[c]c[nH]c(=O)c1 + hydrogen atom, [H] | 117.1
- C-H: Nc1c[c][nH]c(=O)c1 + hydrogen atom, [H] | 113.1
- N-H: NC1=CC(=O)[N]C=C1 + hydrogen atom, [H] | 97.7
- C-H: Nc1[c]c(=O)[nH]cc1 + hydrogen atom, [H] | 116.9

O=Cc1cc[nH]c(=O)c1:

- C-C: formyl radical, [CH]=O + O=c1c[c]cc[nH]1 | 96.2
- C-H: O=[C]c1cc[nH]c(=O)c1 + hydrogen atom, [H] | 92.0
- C-H: O=Cc1[c]c[nH]c(=O)c1 + hydrogen atom, [H] | 119.0
- C-H: O=Cc1c[c][nH]c(=O)c1 + hydrogen atom, [H] | 113.4
- N-H: O=CC1=CC(=O)[N]C=C1 + hydrogen atom, [H] | 97.8
- C-H: O=Cc1[c]c(=O)[nH]cc1 + hydrogen atom, [H] | 116.7

O=c1cc(-c2ccc(Cl)cc2)cc[nH]1:

- C-C: O=c1c[c]cc[nH]1 + Clc1cc[c]cc1 | 117.1
- C-Cl: O=c1cc(-c2cc[c]cc2)cc[nH]1 + chlorine atom, [Cl] | 97.0
- C-H: O=c1[c]c(-c2ccc(Cl)cc2)cc[nH]1 + hydrogen atom, [H] | 115.8
- C-H: O=c1cc(-c2[c]cc(Cl)cc2)cc[nH]1 + hydrogen atom, [H] | 112.6
- C-H: O=c1cc(-c2c[c]c(Cl)cc2)cc[nH]1 + hydrogen atom, [H] | 114.5
- C-H: O=c1cc(-c2ccc(Cl)cc2)[c]c[nH]1 + hydrogen atom, [H] | 116.4
- C-H: O=c1cc(-c2ccc(Cl)cc2)c[c][nH]1 + hydrogen atom, [H] | 113.2
- N-H: O=C1C=C(c2ccc(Cl)cc2)C=C[N]1 + hydrogen atom, [H] | 96.6

O=c1cc(-c2ccco2)cc[nH]1:

- C-C: O=c1c[c]cc[nH]1 + [c]1ccco1 | 126.5
- C-H: O=c1[c]c(-c2ccco2)cc[nH]1 + hydrogen atom, [H] | 116.4
- C-H: O=c1cc(-c2[c]cco2)cc[nH]1 + hydrogen atom, [H] | 119.6
- C-H: O=c1cc(-c2c[c]co2)cc[nH]1 + hydrogen atom, [H] | 120.2
- C-H: O=c1cc(-c2cc[c]o2)cc[nH]1 + hydrogen atom, [H] | 120.0
- C-H: O=c1cc(-c2ccco2)[c]c[nH]1 + hydrogen atom, [H] | 116.8
- C-H: O=c1cc(-c2ccco2)c[c][nH]1 + hydrogen atom, [H] | 113.4
- N-H: O=C1C=C(c2ccco2)C=C[N]1 + hydrogen atom, [H] | 96.7

O=c1cc(-c2cccs2)cc[nH]1:

- C-C: O=c1c[c]cc[nH]1 + [c]1cccs1 | 122.2
- C-H: O=c1[c]c(-c2cccs2)cc[nH]1 + hydrogen atom, [H] | 115.9
- C-H: O=c1cc(-c2[c]ccs2)cc[nH]1 + hydrogen atom, [H] | 114.8
- C-H: O=c1cc(-c2c[c]cs2)cc[nH]1 + hydrogen atom, [H] | 115.7
- C-H: O=c1cc(-c2cc[c]s2)cc[nH]1 + hydrogen atom, [H] | 117.7
- C-H: O=c1cc(-c2cccs2)[c]c[nH]1 + hydrogen atom, [H] | 116.3
- C-H: O=c1cc(-c2cccs2)c[c][nH]1 + hydrogen atom, [H] | 113.3
- N-H: O=C1C=C(c2cccs2)C=C[N]1 + hydrogen atom, [H] | 96.8

O=c1cc(B(O)O)cc[nH]1:

- C-B: O=c1c[c]cc[nH]1 + O[B]O | 115.4
- B-O: O=c1cc([B]O)cc[nH]1 + hydroxyl radical, [OH] | 149.1
- C-H: O=c1[c]c(B(O)O)cc[nH]1 + hydrogen atom, [H] | 113.3
- O-H: [O]B(O)c1cc[nH]c(=O)c1 + hydrogen atom, [H] | 115.8
- C-H: O=c1cc(B(O)O)[c]c[nH]1 + hydrogen atom, [H] | 115.7
- C-H: O=c1cc(B(O)O)c[c][nH]1 + hydrogen atom, [H] | 112.9
- N-H: O=C1C=C(B(O)O)C=C[N]1 + hydrogen atom, [H] | 96.1

O=c1cc(Br)cc[nH]1:

- C-Br: O=c1c[c]cc[nH]1 + bromine atom, [Br] | 80.1
- C-H: O=c1[c]c(Br)cc[nH]1 + hydrogen atom, [H] | 117.1
- C-H: O=c1cc(Br)[c]c[nH]1 + hydrogen atom, [H] | 118.2
- C-H: O=c1cc(Br)c[c][nH]1 + hydrogen atom, [H] | 113.5
- N-H: O=C1C=C(Br)C=C[N]1 + hydrogen atom, [H] | 97.4